## Tautomers (calculated, isolated molecules, 298.15 K, ±0.4 kcal/mol)

tautomer A               tautomer B               ΔH (A to B) (kcal/mol)  ΔG (A to B) (kcal/mol)
C=CC=C(B(O)O)C(=O)C(F)F  C=CC=C(B(O)O)C(O)=C(F)F  18.8                    18.5
CC(=O)OCOC(C)=S          C=C(O)OCOC(C)=S          25.6                    26.3
CC(=O)OCOC(C)=S          C=C(S)OCOC(C)=O          13.6                    13.9
CC(=O)OCOC(C)=S          C=C(O)OCOC(=C)S          39.9                    41.0